**Calculated geometry (gas phase, Å, at the energy minimum)**

34
C13H15N3O3
C -0.624 0.220 -0.797
H 3.262 0.321 0.732
H 3.399 1.077 -0.864
H 2.432 -2.979 -1.718
O -2.685 3.882 0.376
H -0.759 3.099 0.545
C 0.739 0.453 -0.465
C 1.944 -4.205 -0.016
C -2.806 1.573 -0.483
C 1.472 -4.183 1.289
C -3.203 3.037 -0.632
C 1.237 -1.916 1.249
C 1.886 -0.477 -0.740
N -0.477 2.194 0.206
O -3.721 1.704 1.693
H 0.930 -1.020 1.775
C -1.347 1.313 -0.378
C 1.710 -1.819 -0.061
H -3.209 0.999 -1.314
H -3.073 3.569 1.201
H 1.622 2.238 0.544
C 2.066 -3.002 -0.698
H 4.043 -0.547 -0.586
N 1.121 -3.061 1.924
H 1.912 -0.668 -1.817
H 2.206 -5.143 -0.485
O -3.825 -0.198 0.664
C 0.788 1.685 0.151
H 1.368 -5.101 1.853
H -2.797 3.388 -1.579
C 3.230 0.135 -0.342
H -4.292 3.110 -0.677
H -1.032 -0.656 -1.275
N -3.517 0.974 0.726

Structure: C[C@@H](c1cccnc1)c1c[nH]c([C@H](CO)[N+](=O)[O-])c1